Reaction thermochemistry (computed, isolated molecules, 298.15 K, ±0.8 kcal/mol):

reaction                                                                                                     type                                             ΔH (kcal/mol)
NC(=O)C(c1ccccc1)c1ccco1 + chlorine (ClCl) → NC(=O)C(c1ccco1)c1ccccc1Cl + hydrogen chloride (Cl)             chlorination of the aromatic ring                -29.7
NC(=O)C(c1ccccc1)c1ccco1 + chlorine (ClCl) → NC(=O)C(Cl)(c1ccccc1)c1ccco1 + hydrogen chloride (Cl)           chlorination of a saturated carbon               -25.8
NC(=O)C(c1ccccc1)c1ccco1 + nitric acid (O[N+](=O)[O-]) → NC(=O)C(c1ccc([N+](=O)[O-])cc1)c1ccco1 + water (O)  nitration of the aromatic ring with nitric acid  -30.6
NC(=O)C(c1ccccc1)c1ccco1 + methane (C) → CC(c1ccccc1)c1ccco1 + formamide (NC=O)                              exchange of groups with methane                  7.2
NC(=O)C(c1ccccc1)c1ccco1 + nitric acid (O[N+](=O)[O-]) → NC(=O)C(c1ccccc1)c1cc([N+](=O)[O-])co1 + water (O)  nitration of the aromatic ring with nitric acid  -27.2
NC(=O)C(c1ccccc1)c1ccco1 + methane (C) → toluene (Cc1ccccc1) + NC(=O)Cc1ccco1                                exchange of groups with methane                  2.1
NC(=O)C(c1ccccc1)c1ccco1 + chlorine (ClCl) → NC(=O)C(c1ccccc1)c1cc(Cl)co1 + hydrogen chloride (Cl)           chlorination of the aromatic ring                -25.7
NC(=O)C(c1ccccc1)c1ccco1 + water (O) → ammonia (N) + O=C(O)C(c1ccccc1)c1ccco1                                hydrolysis of the C(=O)-N bond                   2.1
NC(=O)Cc1ccccc1 + nitric acid (O[N+](=O)[O-]) → NC(=O)Cc1ccc([N+](=O)[O-])cc1 + water (O)                    nitration of the aromatic ring with nitric acid  -29.7
NC(=O)Cc1ccccc1 + chlorine (ClCl) → NC(=O)Cc1ccc(Cl)cc1 + hydrogen chloride (Cl)                             chlorination of the aromatic ring                -29.0
NC(=O)Cc1ccccc1 + methane (C) → ethylbenzene (CCc1ccccc1) + formamide (NC=O)                                 exchange of groups with methane                  9.0
NC(=O)Cc1ccccc1 + chlorine (ClCl) → NC(=O)Cc1cccc(Cl)c1 + hydrogen chloride (Cl)                             chlorination of the aromatic ring                -29.1
NC(=O)Cc1ccccc1 + chlorine (ClCl) → NC(=O)C(Cl)c1ccccc1 + hydrogen chloride (Cl)                             chlorination of a saturated carbon               -26.5
NC(=O)Cc1ccccc1 + water (O) → ammonia (N) + carboxymethylbenzene (O=C(O)Cc1ccccc1)                           hydrolysis of the C(=O)-N bond                   2.3
NC(=O)Cc1ccccc1 + nitric acid (O[N+](=O)[O-]) → NC(=O)Cc1cccc([N+](=O)[O-])c1 + water (O)                    nitration of the aromatic ring with nitric acid  -29.5
NC(=O)Cc1ccccc1 + methane (C) → acetamide (CC(N)=O) + toluene (Cc1ccccc1)                                    exchange of groups with methane                  3.1